# Electron affinities of radicals, computed (gas phase, 298.15 K, ±0.6 kcal/mol)

radical,anion,electron affinity (kcal/mol)
C=CC[N]c1cccc(C(C)C)c1,C=CC[N-]c1cccc(C(C)C)c1,40.8
C=CC[N]c1cccc(C(F)(F)F)c1,C=CC[N-]c1cccc(C(F)(F)F)c1,50.7
C=CC[N]c1cccc(C(N)=O)c1,C=CC[N-]c1cccc(C(N)=O)c1,47.5
C=CCNc1cccc(C([NH])=O)c1,C=CCNc1cccc(C([NH-])=O)c1,68.7
C=CC[N]c1cccc(C=C)c1,C=CC[N-]c1cccc(C=C)c1,43.5
C=CC[N]c1cccc(C=O)c1,C=CC[N-]c1cccc(C=O)c1,50.9
C=CC[N]c1cccc(CC)c1,C=CC[N-]c1cccc(CC)c1,40.3
C=CC[N]c1cccc(CN)c1,C=CC[N-]c1cccc(CN)c1,43.5
C=CCNc1cccc(C[NH])c1,C=CCNc1cccc(C[NH-])c1,22.9
C=CC[N]c1cccc(Cc2ccccc2)c1,C=CC[N-]c1cccc(Cc2ccccc2)c1,43.0
C=CC[N]c1cccc(N)c1,C=CC[N-]c1cccc(N)c1,39.4
C=CCNc1cccc([NH])c1,C=CCNc1cccc([NH-])c1,36.8
C=CC[N]c1cccc(OC(C)=O)c1,C=CC[N-]c1cccc(OC(C)=O)c1,48.0
[CH2]C(=O)Oc1cccc(NCC=C)c1,C=CCNc1cccc(OC([CH2-])=O)c1,49.8
C=CC[N]c1cccc(S(C)(=O)=O)c1,C=CC[N-]c1cccc(S(C)(=O)=O)c1,54.1
[CH2]S(=O)(=O)c1cccc(NCC=C)c1,C=CCNc1cccc(S([CH2-])(=O)=O)c1,52.6
C=CC[N]c1cccc(SC)c1,C=CC[N-]c1cccc(SC)c1,45.4